Calculated conformers of CP(C)[C@H]1CCc2cnoc2[C@H]1C#C[C@H]1CCCCCO1 (isolated molecules, atoms numbered as in the SMILES, hydrogens last, ±0.1 kcal/mol):

| conformer | shape | ΔE (kcal/mol) |
| --- | --- | --- |
| 1 | C1-P2-C4-C5 -30° | 0.00 |
| 2 | C1-P2-C4-C5 83° | 0.37 |
| 3 | C1-P2-C4-C5 -159° | 1.59 |
| 4 | C1-P2-C4-C5 146° | 1.64 |
| 5 | C1-P2-C4-C5 -103° | 2.29 |